# Computed bond dissociation enthalpy by substituent (gas phase, 298.15 K, ±0.5 kcal/mol)

substituent	molecule	product	bond dissociation enthalpy (kcal/mol)
carboxy	CC(=O)NCC(C#N)C(=O)O	CC(=O)NC[C](C#N)C(=O)O + [H]	89.9
H	CC(=O)NCCC#N	CC(=O)NC[CH]C#N + [H]	95.3
phenoxy	CC(=O)NCC(C#N)Oc1ccccc1	CC(=O)NC[C](C#N)Oc1ccccc1 + [H]	89.6
methoxycarbonyl	COC(=O)C(C#N)CNC(C)=O	COC(=O)[C](C#N)CNC(C)=O + [H]	90.4
tert-butyl	CC(=O)NCC(C#N)C(C)(C)C	CC(=O)NC[C](C#N)C(C)(C)C + [H]	91.8
4-methylphenyl	CC(=O)NCC(C#N)c1ccc(C)cc1	CC(=O)NC[C](C#N)c1ccc(C)cc1 + [H]	82.8